Reaction energies, computed (isolated molecules, 298.15 K, ±3 kJ/mol):

{"reaction": "O=C(CC(F)(F)F)c1cccc(Br)c1 + water, O → OC(O)(CC(F)(F)F)c1cccc(Br)c1", "type": "hydration of the carbonyl group", "delta_h_kj_per_mol": -21.7, "gibbs_energy_of_reaction_kj_per_mol": 28.8}
{"reaction": "O=C(CC(F)(F)F)c1cccc(Br)c1 + methane, C → CCC(=O)c1cccc(Br)c1 + fluoroform, FC(F)F", "type": "exchange of groups with methane", "delta_h_kj_per_mol": 19.0, "gibbs_energy_of_reaction_kj_per_mol": 9.8}
{"reaction": "COC(=O)C1CC=CCC1 + hydrogen bromide, Br → COC(=O)C1CCCC(Br)C1", "type": "addition of hydrogen bromide to the C=C bond", "delta_h_kj_per_mol": -75.9, "gibbs_energy_of_reaction_kj_per_mol": -28.7}
{"reaction": "COC(=O)C1CC=CCC1 + water, O → COC(=O)C1CCC(O)CC1", "type": "addition of water to the C=C bond", "delta_h_kj_per_mol": -44.1, "gibbs_energy_of_reaction_kj_per_mol": 4.0}